**Calculated bond dissociation enthalpies of CC(C)c1cc(Br)cc(-c2ccccc2)c1 (gas phase, 298.15 K, machine-learned potential, ±3 kJ/mol)**

bond: radicals formed | bond dissociation enthalpy (kJ/mol)
- C-C: methyl radical, [CH3] + C[CH]c1cc(Br)cc(-c2ccccc2)c1 | 321
- C-C: isopropyl radical, C[CH]C + Brc1c[c]cc(-c2ccccc2)c1 | 424
- C-Br: CC(C)c1c[c]cc(-c2ccccc2)c1 + bromine atom, [Br] | 344
- C-C: CC(C)c1c[c]cc(Br)c1 + phenyl radical, [c]1ccccc1 | 494
- C-H: [CH2]C(C)c1cc(Br)cc(-c2ccccc2)c1 + hydrogen atom, [H] | 425
- C-H: C[C](C)c1cc(Br)cc(-c2ccccc2)c1 + hydrogen atom, [H] | 364
- C-H: CC(C)c1[c]c(Br)cc(-c2ccccc2)c1 + hydrogen atom, [H] | 475
- C-H: CC(C)c1cc(Br)[c]c(-c2ccccc2)c1 + hydrogen atom, [H] | 477
- C-H: CC(C)c1cc(Br)cc(-c2[c]cccc2)c1 + hydrogen atom, [H] | 471
- C-H: CC(C)c1cc(Br)cc(-c2c[c]ccc2)c1 + hydrogen atom, [H] | 471
- C-H: CC(C)c1cc(Br)cc(-c2cc[c]cc2)c1 + hydrogen atom, [H] | 473
- C-H: CC(C)c1[c]c(-c2ccccc2)cc(Br)c1 + hydrogen atom, [H] | 471